Computed enthalpies of isomers (gas phase, 298.15 K)

**C9H8FNO (±0.9 kJ/mol)**

isomer: enthalpy above the lowest of these (kJ/mol)
O=C[C@H](F)/C=C\c1ccncc1: 6.8
O=C[C@H](F)/C=C/c1ccncc1: 0.0

**C8H15NO2 (±2 kJ/mol)**

COCN(C)C(=O)CC1CC1: 170.0
CCO[C@H]1CC[C@@H]1NC(C)=O: 101.7
C=CC[C@H](CN)CC(=O)OC: 95.6
CO/C=N/C(=O)CC(C)(C)C: 69.1
CC[C@H]1C[C@@H](NC(C)=O)CO1: 25.0
NC(=O)[C@H]1CC[C@H](CCO)C1: 0.0

**C13H17F3N4O2 (±1.3 kJ/mol)**

O=C(Nc1cc(C(F)(F)F)[nH]n1)N[C@H]1CC[C@@H]2OCCC[C@@H]12: 12.4
O=C(Nc1cc(C(F)(F)F)[nH]n1)N[C@H]1CC[C@H]2OCCC[C@@H]21: 10.9
O=C(Nc1cc(C(F)(F)F)[nH]n1)N[C@H]1CC[C@H]2OCCC[C@H]21: 7.6
O=C(Nc1cc(C(F)(F)F)[nH]n1)N[C@H]1CC[C@@H]2OCCC[C@H]12: 0.0

**C10H13N (±0.9 kJ/mol)**

CC/C=C(/C)c1ccncc1: 0.5
CC/C=C(\C)c1ccncc1: 0.0

**C7H8ClNO5 (±1 kJ/mol)**

O=C(O)[C@H]1CCN[C@]2(Cl)O[C@@]12C(=O)O: 191.0
O=C(O)[C@H]1CCN[C@]2(Cl)O[C@]12C(=O)O: 15.6
O=C(O)[C@H]1CCN[C@@]2(Cl)O[C@@]12C(=O)O: 0.0

**C5H8N2O2 (±1.7 kJ/mol)**

CO/C=C/C=N/C(N)=O: 105.0
N/C=C\C(=O)CC(N)=O: 0.0

**C4H5N3O3S (±2 kJ/mol)**

COC(=O)c1nnsc1NO: 190.6
CS(=O)(=O)c1cnnnc1O: 181.0
CS(=O)(=O)c1cc(O)nnn1: 175.3
O=C(O)COCc1nnsn1: 52.9
NS(=O)(=O)c1cncc(O)n1: 0.0

**C12H21FN2 (±1 kJ/mol)**

CCC[C@](C)(c1cn[nH]c1)[C@H](F)C(C)C: 0.3
CCC[C@](C)(c1cn[nH]c1)[C@@H](F)C(C)C: 0.0